**Bonds broken and formed (computed, gas phase, 298.15 K, bond dissociation enthalpies in kcal/mol, ±0.6 kcal/mol)**

COc1c[nH]c2cc(O)ccc12 + water, O → hydrogen peroxide, OO + COc1c[nH]c2ccccc12: ΔH 66.7 kcal/mol
  broken: O-C in COc1c[nH]c2cc(O)ccc12 111.0, O-H in water, O 118.6
  formed: O-O in hydrogen peroxide, OO 50.1, C-H in COc1c[nH]c2ccccc12 112.8

NC(=O)c1ccnnn1 + methane, C → CC(=O)c1ccnnn1 + ammonia, N: ΔH 14.1 kcal/mol
  broken: C-N in NC(=O)c1ccnnn1 107.5, C-H in methane, C 104.7
  formed: C-C in CC(=O)c1ccnnn1 90.9, N-H in ammonia, N 107.2

CCCC(=O)Nc1ccccc1 + chlorine, ClCl → hydrogen chloride, Cl + CCCC(=O)Nc1ccccc1Cl: ΔH -30.5 kcal/mol
  broken: H-C in CCCC(=O)Nc1ccccc1 112.9, Cl-Cl in chlorine, ClCl 57.8
  formed: H-Cl in hydrogen chloride, Cl 103.0, C-Cl in CCCC(=O)Nc1ccccc1Cl 98.2

CCCSCC(C)=O + hydrogen, [H][H] → methane, C + CCSCC(C)=O: ΔH -12.4 kcal/mol
  broken: C-C in CCCSCC(C)=O 88.6, H-H in hydrogen, [H][H] 104.1
  formed: C-H in methane, C 104.7, C-H in CCSCC(C)=O 100.4

NC1c2nnoc2NC([N+](=O)[O-])C1C(=O)O + hydrogen chloride, Cl → NC1c2nnoc2NC(Cl)([N+](=O)[O-])C1C(=O)O + hydrogen, [H][H]: ΔH 23.9 kcal/mol
  broken: C-H in NC1c2nnoc2NC([N+](=O)[O-])C1C(=O)O 88.3, Cl-H in hydrogen chloride, Cl 103.0
  formed: C-Cl in NC1c2nnoc2NC(Cl)([N+](=O)[O-])C1C(=O)O 63.3, H-H in hydrogen, [H][H] 104.1

C=CC1CN(S(C)(=O)=O)CCO1 + chloromethane, CCl → CC1CN(S(C)(=O)=O)CCO1 + vinyl chloride, C=CCl: ΔH -1.9 kcal/mol
  broken: C-C in C=CC1CN(S(C)(=O)=O)CCO1 99.9, C-Cl in chloromethane, CCl 83.6
  formed: C-C in CC1CN(S(C)(=O)=O)CCO1 90.8, C-Cl in vinyl chloride, C=CCl 94.6